# Enthalpies of isomers, computed (gas phase, 298.15 K)

## C9H13NO (±0.9 kJ/mol)

isomer: enthalpy above the lowest of these (kJ/mol)
C=C(C)/C=C/C=C/NC(C)=O: 0.0
C=C(C)/C=C/C=C\NC(C)=O: 2.3
C=C(C)/C=C\C=C\NC(C)=O: 16.9
C=C(C)/C=C\C=C/NC(C)=O: 19.8

## C9H16O3 (±0.9 kJ/mol)

COC(=O)[C@@H]1CCC[C@H](CO)C1: 0.0
COC(=O)[C@@H]1CCC[C@@H](CO)C1: 7.6

## C8H12O4 (±0.9 kJ/mol)

O=C[C@@H](/C=C/CC(=O)O)CCO: 0.0
O=C[C@@H](/C=C\CC(=O)O)CCO: 0.9

## C10H8N2O (±2 kJ/mol)

CC(=O)c1ccnc2ncccc12: 0.0
COc1cccc2cc(C#N)[nH]c12: 37.4
N#Cc1ccc(/C=N/CC=O)cc1: 91.2
N#C/C=C/C(=O)Cc1ccncc1: 96.0
O/N=C/c1nccc2ccccc12: 127.6

## C10H16O4 (±3 kJ/mol)

CC(=O)CCC(=O)O[C@@H](C)CC(C)=O: 0.0
C[C@@H](CC(=O)O)OC(=O)CC1CCC1: 26.0
C=CCC[C@@H](C)OC(=O)COC(C)=O: 49.0
CC(=O)CCC(=O)O[C@@H](C)C[C@H]1CO1: 119.7

## C9H18BrClN2O (±1 kJ/mol)

CN(C)CO[C@@H]1CC[C@@H](CN)[C@@]1(Cl)Br: 0.0
CN(C)CO[C@@H]1CC[C@@H](CN)[C@]1(Cl)Br: 0.6
CN(C)CO[C@@H]1CC[C@H](CN)[C@]1(Cl)Br: 2.4
CN(C)CO[C@@H]1CC[C@H](CN)[C@@]1(Cl)Br: 3.5